Calculated conformers (isolated molecules, atoms numbered as in the SMILES, hydrogens last, ±0.4 kJ/mol)

**OB(O)c1nccc2c(O)cccc12**

conformer: shape | ΔE (kJ/mol)
1: H15-O1-B2-O3 -180°; O1-B2-O3-H16 0°; O1-B2-C4-N5 -1°; C8-C9-O10-H19 180°; hydrogen bond O1-H···N5 2.09 Å | 0.00
2: H15-O1-B2-O3 0°; O1-B2-O3-H16 -180°; O1-B2-C4-N5 -180°; C8-C9-O10-H19 2°; hydrogen bond O3-H···N5 2.09 Å | 6.61
3: H15-O1-B2-O3 -172°; O1-B2-O3-H16 172°; O1-B2-C4-N5 -154°; C8-C9-O10-H19 -178°; hydrogen bond O3-H···N5 2.22 Å | 21.10
4: H15-O1-B2-O3 173°; O1-B2-O3-H16 -172°; O1-B2-C4-N5 153°; C8-C9-O10-H19 -4°; hydrogen bond O3-H···N5 2.23 Å | 27.13

**OC[C@H]1O[C@H]1Oc1ccccc1**

1: H13-O1-C2-C3 -63°; O1-C2-C3-O4 73°; O4-C5-O6-C7 -85°; C5-O6-C7-C8 20° | 0.00
2: H13-O1-C2-C3 67°; O1-C2-C3-O4 -144°; O4-C5-O6-C7 -83°; C5-O6-C7-C8 -163° | 1.11
3: H13-O1-C2-C3 -173°; O1-C2-C3-O4 90°; O4-C5-O6-C7 -83°; C5-O6-C7-C8 18° | 7.06